**Bonds broken and formed, computed (gas phase, 298.15 K, bond dissociation enthalpies in kJ/mol, machine-learned potential, ±2 kJ/mol)**

O=C(O)c1cccc(Br)c1 + hydrogen chloride (Cl) -> O=C(O)c1cccc(Cl)c1 + hydrogen bromide (Br)
Broken: C-Br in O=C(O)c1cccc(Br)c1 342.1, Cl-H in hydrogen chloride (Cl) 431.1
Formed: C-Cl in O=C(O)c1cccc(Cl)c1 404.2, Br-H in hydrogen bromide (Br) 364.7
ΔH = 773.2 - 768.9 = 4.3 kJ/mol

O=C(O)c1cccc(C(F)(F)F)c1 + hydrogen chloride (Cl) -> O=C(O)c1cccc(Cl)c1 + fluoroform (FC(F)F)
Broken: C-C in O=C(O)c1cccc(C(F)(F)F)c1 460.3, Cl-H in hydrogen chloride (Cl) 431.1
Formed: C-Cl in O=C(O)c1cccc(Cl)c1 404.2, C-H in fluoroform (FC(F)F) 446.1
ΔH = 891.4 - 850.3 = 41.1 kJ/mol